Calculated enthalpies of isomers of C12H18FN (gas phase, 298.15 K, ±3 kJ/mol)

| isomer | enthalpy above the lowest of these (kJ/mol) |
| --- | --- |
| CC(C)(C)[C@H](F)Cc1ccc(N)cc1 | 0.0 |
| CC(C)(C)C[C@H](F)c1ccc(N)cc1 | 6.7 |
| CC(C)c1ccc([C@H](C)[C@@H](C)F)cn1 | 11.0 |
| C[C@H](CC(C)(C)C)c1cc(F)ccn1 | 22.3 |
| F[C@@H]1CC[C@H](CCn2cccc2)CC1 | 42.7 |
| CN(CC(C)(C)C)c1ccccc1F | 82.9 |